Reaction energies (calculated, isolated molecules, 298.15 K, machine-learned potential, ±0.6 kcal/mol)

reaction: type; heat of reaction (kcal/mol); ΔG (kcal/mol); log10 K
CC1(OC(F)(F)F)CC1 + ClCl (chlorine) -> FC(F)(F)OC1(CCl)CC1 + Cl (hydrogen chloride): chlorination of a saturated carbon; -26.2; -25.7; 18.8
CC1(OC(F)(F)F)CC1 + [H][H] (hydrogen) -> CCC(C)OC(F)(F)F: opening of the three-membered ring with hydrogen; -38.7; -31.3; 22.9
CC1(OC(F)(F)F)CC1 + ClCl (chlorine) -> CC1(OC(F)(F)F)CC1Cl + Cl (hydrogen chloride): chlorination of a saturated carbon; -26.9; -26.4; 19.4
CC1(OC(F)(F)F)CC1 + [H][H] (hydrogen) -> CC(C)(C)OC(F)(F)F: opening of the three-membered ring with hydrogen; -40.0; -31.9; 23.4